Conformers of COC[C@H](C[C@H]1CO1)N=O (calculated, gas phase, atoms numbered as in the SMILES, hydrogens last, ±0.1 kcal/mol)

conformer: shape | relative energy (kcal/mol)
- 1: C1-O2-C3-C4 177°; O2-C3-C4-C5 55°; C3-C4-C5-C6 163°; C4-C5-C6-C7 -137°; C3-C4-N9-O10 127° | 0.00
- 2: C1-O2-C3-C4 -177°; O2-C3-C4-C5 -178°; C3-C4-C5-C6 169°; C4-C5-C6-C7 -144°; C3-C4-N9-O10 -132° | 0.67
- 3: C1-O2-C3-C4 -179°; O2-C3-C4-C5 -58°; C3-C4-C5-C6 -57°; C4-C5-C6-C7 95°; C3-C4-N9-O10 1° | 1.33
- 4: C1-O2-C3-C4 -68°; O2-C3-C4-C5 -53°; C3-C4-C5-C6 170°; C4-C5-C6-C7 -140°; C3-C4-N9-O10 -95° | 1.37
- 5: C1-O2-C3-C4 -179°; O2-C3-C4-C5 -61°; C3-C4-C5-C6 174°; C4-C5-C6-C7 -143°; C3-C4-N9-O10 -122° | 1.38